# Fish of single atoms of H, H14, computed

Start (Å):
H (2.15, 0.57, 0.07); H (1.23, 0.85, 0.03); H (0.13, 1.38, -0.07); H (-0.61, 0.90, 0.12); H (-1.53, 0.23, 0.06); H (-2.35, -0.43, -0.04); H (-3.00, -1.00, -0.05); H (-2.96, 0.12, 0.08); H (-3.11, 1.05, 0.00); H (-2.14, 0.61, -0.12); H (-0.64, -1.07, 0.05); H (0.10, -1.46, 0.02); H (1.08, -0.89, -0.03); H (2.07, -0.50, 0.02)

Relaxed: 7 H2 (hydrogen)
Energy released: 11.7 eV, ±2%


# Table of single atoms of O and P, P12O9

Start (Å):
O (-3.93, -2.54, -0.07); P (-0.22, -2.64, -0.01); O (1.72, -2.59, 0.00); O (3.63, -2.64, 0.02); O (3.96, -1.15, -0.06); P (3.98, 0.70, -0.04); P (3.94, 2.61, -0.03); P (2.06, 2.59, -0.11); P (0.11, 2.71, -0.16); P (-1.66, 2.58, -0.03); P (-3.59, 2.57, 0.01); O (-4.00, 1.13, 0.05); P (-3.89, -0.78, -0.13); P (-3.89, -2.74, -1.99); O (-3.96, -2.67, -4.01); O (-3.81, 2.59, -1.94); P (-3.86, 2.57, -3.88); P (3.83, -2.69, -1.98); O (3.94, -2.72, -3.91); O (3.90, 2.54, -2.04); P (3.91, 2.76, -3.86)

Relaxed: P12O9
Energy released: 41.2 eV, ±2%

Relaxed positions (Å):
O -3.60 -2.79 -0.21
P -0.54 -2.27 -0.99
O 0.29 -0.94 -0.48
O 2.67 -1.82 -0.91
O 2.15 0.52 0.05
P 3.57 0.65 1.04
P 4.38 2.55 0.35
P 3.14 2.57 1.96
P 0.35 2.91 -1.02
P -1.12 1.70 -1.39
P -3.26 1.18 -0.77
O -2.90 -0.31 -0.17
P -2.69 -1.79 -0.76
P -1.81 -1.61 -2.75
O -1.93 -2.44 -3.96
O -3.41 0.88 -2.37
P -1.97 0.58 -3.19
P 1.81 -0.66 -0.90
O 1.57 0.02 -2.33
O 3.35 1.85 -2.36
P 2.10 1.44 -3.00

Heated to 2200 K, 1.5 ps at each temperature: P6O8 and P6O


# Tree of single atoms of O, O12

Start (Å):
O (0.05, -0.06, 0.08); O (-0.04, 1.27, -0.04); O (0.00, 2.66, -0.05); O (0.05, 3.91, 0.09); O (-0.15, 5.23, 0.01); O (-0.03, 6.47, -0.01); O (-2.84, 2.88, 0.05); O (-1.49, 2.43, 0.01); O (1.52, 2.41, -0.03); O (2.77, 2.88, -0.04); O (-1.75, 5.15, 0.04); O (1.81, 5.15, -0.03)

Relaxed: O3, 4 O2 (oxygen) and O
Energy released: 545 kcal/mol, ±2%


# Tree of single atoms of S, S12

Start (Å):
S 0.04 0.01 0.02
S -0.06 2.10 0.09
S -0.04 4.13 0.02
S -0.07 6.14 -0.01
S 0.08 8.16 0.14
S -0.03 10.27 0.03
S -4.43 4.42 0.06
S -2.20 3.69 0.09
S 2.15 3.65 0.02
S 4.45 4.45 -0.04
S -2.93 8.14 -0.06
S 2.95 7.98 -0.01

Relaxed: S4, 2 S3 and S2
Energy released: 309 kcal/mol, ±2%

Relaxed positions (Å):
S 0.68 0.40 -0.11
S -0.91 1.43 -0.08
S -0.44 4.77 0.67
S -0.20 6.65 0.87
S 2.54 9.27 0.78
S 0.92 9.98 0.06
S -4.04 4.47 -0.52
S -3.80 3.50 1.11
S 1.50 4.06 0.02
S 2.57 5.63 -0.04
S -2.85 4.05 -1.96
S 3.97 8.94 -0.45

Heated to 2200 K, 1.5 ps at each temperature: 4 S3